**Calculated conformers (isolated molecules, atoms numbered as in the SMILES, hydrogens last, ±0.4 kJ/mol)**

**C[C@@H](Cc1ncc(N(C)C)o1)CC1CCCC1**

{"conformer": "1", "shape": "C1-C2-C3-C4 -177°; C2-C3-C4-N5 -122°; C6-C7-N8-C9 135°; C1-C2-C12-C13 67°; C2-C12-C13-C14 178°", "delta_e_kj_per_mol": 0.0}
{"conformer": "2", "shape": "C1-C2-C3-C4 70°; C2-C3-C4-N5 96°; C6-C7-N8-C9 -137°; C1-C2-C12-C13 178°; C2-C12-C13-C14 -178°", "delta_e_kj_per_mol": 0.7}
{"conformer": "3", "shape": "C1-C2-C3-C4 -60°; C2-C3-C4-N5 116°; C6-C7-N8-C9 -136°; C1-C2-C12-C13 59°; C2-C12-C13-C14 58°", "delta_e_kj_per_mol": 1.4}
{"conformer": "4", "shape": "C1-C2-C3-C4 -58°; C2-C3-C4-N5 113°; C6-C7-N8-C9 -137°; C1-C2-C12-C13 176°; C2-C12-C13-C14 -174°", "delta_e_kj_per_mol": 1.5}
{"conformer": "5", "shape": "C1-C2-C3-C4 -170°; C2-C3-C4-N5 28°; C6-C7-N8-C9 -5°; C1-C2-C12-C13 64°; C2-C12-C13-C14 58°", "delta_e_kj_per_mol": 3.3}

**C[C@@H](Cc1nnc2ccccc2n1)[Si](C)(C)C(=O)[C@@H]1CCC[C@@H]1N**

{"conformer": "1", "shape": "C1-C2-C3-C4 -175°; C2-C3-C4-N5 -129°; C1-C2-Si14-C15 42°; C2-Si14-C17-O18 -69°; Si14-C17-C19-C20 -175°", "delta_e_kj_per_mol": 0.0}
{"conformer": "2", "shape": "C1-C2-C3-C4 -175°; C2-C3-C4-N5 78°; C1-C2-Si14-C15 -76°; C2-Si14-C17-O18 -35°; Si14-C17-C19-C20 -174°", "delta_e_kj_per_mol": 4.9}
{"conformer": "3", "shape": "C1-C2-C3-C4 178°; C2-C3-C4-N5 58°; C1-C2-Si14-C15 -77°; C2-Si14-C17-O18 111°; Si14-C17-C19-C20 16°", "delta_e_kj_per_mol": 12.3}
{"conformer": "4", "shape": "C1-C2-C3-C4 -66°; C2-C3-C4-N5 121°; C1-C2-Si14-C15 -67°; C2-Si14-C17-O18 105°; Si14-C17-C19-C20 -177°", "delta_e_kj_per_mol": 14.3}
{"conformer": "5", "shape": "C1-C2-C3-C4 -61°; C2-C3-C4-N5 104°; C1-C2-Si14-C15 63°; C2-Si14-C17-O18 125°; Si14-C17-C19-C20 -55°; hydrogen bond N24-H···O18 2.23 Å", "delta_e_kj_per_mol": 17.7}

**C[C@@H](Cc1nnc2ccccc2n1)[Si](C)(C)C(=O)[C@@H]1CCC[C@H]1N**

{"conformer": "1", "shape": "C1-C2-C3-C4 -180°; C2-C3-C4-N5 59°; C1-C2-Si14-C15 -82°; C2-Si14-C17-O18 95°; Si14-C17-C19-C20 -172°", "delta_e_kj_per_mol": 0.0}
{"conformer": "2", "shape": "C1-C2-C3-C4 70°; C2-C3-C4-N5 87°; C1-C2-Si14-C15 176°; C2-Si14-C17-O18 38°; Si14-C17-C19-C20 -74°", "delta_e_kj_per_mol": 0.6}
{"conformer": "3", "shape": "C1-C2-C3-C4 -177°; C2-C3-C4-N5 68°; C1-C2-Si14-C15 44°; C2-Si14-C17-O18 125°; Si14-C17-C19-C20 -82°", "delta_e_kj_per_mol": 4.8}
{"conformer": "4", "shape": "C1-C2-C3-C4 -173°; C2-C3-C4-N5 77°; C1-C2-Si14-C15 49°; C2-Si14-C17-O18 -41°; Si14-C17-C19-C20 -178°", "delta_e_kj_per_mol": 7.4}
{"conformer": "5", "shape": "C1-C2-C3-C4 -170°; C2-C3-C4-N5 96°; C1-C2-Si14-C15 -82°; C2-Si14-C17-O18 127°; Si14-C17-C19-C20 -151°", "delta_e_kj_per_mol": 7.7}

**C[C@@H](Cc1nnc2ccccc2n1)[Si](C)(C)C(=O)[C@H]1CCC[C@@H]1N**

{"conformer": "1", "shape": "C1-C2-C3-C4 72°; C2-C3-C4-N5 -90°; C1-C2-Si14-C15 60°; C2-Si14-C17-O18 -143°; Si14-C17-C19-C20 59°", "delta_e_kj_per_mol": 0.0}
{"conformer": "2", "shape": "C1-C2-C3-C4 70°; C2-C3-C4-N5 88°; C1-C2-Si14-C15 178°; C2-Si14-C17-O18 15°; Si14-C17-C19-C20 80°", "delta_e_kj_per_mol": 0.8}
{"conformer": "3", "shape": "C1-C2-C3-C4 -171°; C2-C3-C4-N5 76°; C1-C2-Si14-C15 -79°; C2-Si14-C17-O18 -8°; Si14-C17-C19-C20 125°", "delta_e_kj_per_mol": 4.3}
{"conformer": "4", "shape": "C1-C2-C3-C4 179°; C2-C3-C4-N5 78°; C1-C2-Si14-C15 31°; C2-Si14-C17-O18 -168°; Si14-C17-C19-C20 57°", "delta_e_kj_per_mol": 5.5}
{"conformer": "5", "shape": "C1-C2-C3-C4 -178°; C2-C3-C4-N5 65°; C1-C2-Si14-C15 -74°; C2-Si14-C17-O18 -110°; Si14-C17-C19-C20 77°", "delta_e_kj_per_mol": 7.8}

**C[C@@H](Cc1nnc2ccccc2n1)[Si](C)(C)C(=O)[C@H]1CCC[C@H]1N**

{"conformer": "1", "shape": "C1-C2-C3-C4 177°; C2-C3-C4-N5 77°; C1-C2-Si14-C15 153°; C2-Si14-C17-O18 25°; Si14-C17-C19-C20 44°", "delta_e_kj_per_mol": 0.0}
{"conformer": "2", "shape": "C1-C2-C3-C4 71°; C2-C3-C4-N5 89°; C1-C2-Si14-C15 176°; C2-Si14-C17-O18 35°; Si14-C17-C19-C20 172°", "delta_e_kj_per_mol": 0.5}
{"conformer": "3", "shape": "C1-C2-C3-C4 69°; C2-C3-C4-N5 90°; C1-C2-Si14-C15 70°; C2-Si14-C17-O18 -21°; Si14-C17-C19-C20 156°; hydrogen bond N24-H···N5 2.26 Å", "delta_e_kj_per_mol": 4.5}
{"conformer": "4", "shape": "C1-C2-C3-C4 -170°; C2-C3-C4-N5 101°; C1-C2-Si14-C15 -81°; C2-Si14-C17-O18 126°; Si14-C17-C19-C20 88°; hydrogen bond N24-H···O18 2.23 Å", "delta_e_kj_per_mol": 7.4}
{"conformer": "5", "shape": "C1-C2-C3-C4 -57°; C2-C3-C4-N5 -66°; C1-C2-Si14-C15 -167°; C2-Si14-C17-O18 -149°; Si14-C17-C19-C20 156°", "delta_e_kj_per_mol": 12.7}

**C[C@@H](Cc1nnno1)[C@@H]1CCCN[C@H](S(N)(=O)=O)C1**

{"conformer": "1", "shape": "C1-C2-C3-C4 -60°; C2-C3-C4-N5 119°; C1-C2-C9-C10 69°; N13-C14-S15-N16 53°; C14-S15-N16-H35 75°", "delta_e_kj_per_mol": 0.0}
{"conformer": "2", "shape": "C1-C2-C3-C4 73°; C2-C3-C4-N5 103°; C1-C2-C9-C10 -47°; N13-C14-S15-N16 -63°; C14-S15-N16-H35 -74°", "delta_e_kj_per_mol": 4.8}
{"conformer": "3", "shape": "C1-C2-C3-C4 178°; C2-C3-C4-N5 73°; C1-C2-C9-C10 -66°; N13-C14-S15-N16 -67°; C14-S15-N16-H35 -75°", "delta_e_kj_per_mol": 5.2}
{"conformer": "4", "shape": "C1-C2-C3-C4 -58°; C2-C3-C4-N5 116°; C1-C2-C9-C10 -56°; N13-C14-S15-N16 -62°; C14-S15-N16-H35 55°", "delta_e_kj_per_mol": 6.3}
{"conformer": "5", "shape": "C1-C2-C3-C4 -171°; C2-C3-C4-N5 40°; C1-C2-C9-C10 78°; N13-C14-S15-N16 65°; C14-S15-N16-H35 139°", "delta_e_kj_per_mol": 7.2}